## Computed reaction thermochemistry (isolated molecules, 298.15 K, ±0.7 kcal/mol)

reaction: type | ΔH (kcal/mol) | ΔG (kcal/mol)
CC(C)C1CCCC(C=O)N1 + CO ⇌ COC(O)C1CCCC(C(C)C)N1: addition of methanol to the carbonyl group | -14.8 | -1.7
CC(C)C1CCCC(C=O)N1 + C ⇌ CC1CCCC(C=O)N1 + CCC: exchange of groups with methane | 3.0 | 1.1
CC(C)C1CCCC(C=O)N1 + [H][H] ⇌ CC(C)C1CCCC(CO)N1: hydrogenation of the C=O bond | -19.0 | -10.0
CC(C)C1CCCC(C=O)N1 + C#N ⇌ CC(C)C1CCCC(C(O)C#N)N1: addition of hydrogen cyanide to the carbonyl group | -16.8 | -5.4
CC(C)C1CCCC(C=O)N1 + NO ⇌ CC(C)C1CCCC(C=NO)N1 + O: oxime formation | -12.9 | -11.7
CC(C)C1CCCC(C=O)N1 + ClCl ⇌ CC(C)(Cl)C1CCCC(C=O)N1 + Cl: chlorination of a saturated carbon | -33.8 | -32.6
CC(C)C1CCCC(C=O)N1 + CN ⇌ CN=CC1CCCC(C(C)C)N1 + O: imine formation with methylamine | -4.9 | -3.7
CC(C)C1CCCC(C=O)N1 + O ⇌ CC(C)C1CCCC(C(O)O)N1: hydration of the carbonyl group | -11.0 | 0.8
COC(=S)C[N+](=O)[O-] + ClCl ⇌ COC(=S)C(Cl)[N+](=O)[O-] + Cl: chlorination of a saturated carbon | -21.3 | -20.5
COC(=S)C[N+](=O)[O-] + C ⇌ CC[N+](=O)[O-] + COC=S: exchange of groups with methane | 2.4 | 0.3
COC(=S)C[N+](=O)[O-] + ClCl ⇌ O=[N+]([O-])CC(=S)OCCl + Cl: chlorination of a saturated carbon | -26.6 | -26.0
COC(=S)C[N+](=O)[O-] + C ⇌ COC(C)=S + C[N+](=O)[O-]: exchange of groups with methane | -1.8 | -4.6
COC(=S)C[N+](=O)[O-] + 3 [H][H] ⇌ COC(=S)CN + 2 O: reduction of the nitro group with hydrogen | -107.8 | -104.5